**Calculated electron affinities of radicals (gas phase, 298.15 K, ±0.5 kcal/mol)**

radical: anion | electron affinity (kcal/mol)
COC(=O)[C](O)CO: COC(=O)[C-](O)CO | 34.4
CS[CH]C(=O)C(=O)O: CS[CH-]C(=O)C(=O)O | 61.5
COC(=O)C(O)C[O]: COC(=O)C(O)C[O-] | 61.9
COC(=O)C([O])CO: COC(=O)C([O-])CO | 65.0